Enthalpies of isomers, calculated (isolated molecules, 298.15 K)

C10H9ClO3S (±3 kJ/mol):

| isomer | relative enthalpy (kJ/mol) |
| --- | --- |
| O=C(O)CC(=S)OCc1ccc(Cl)cc1 | 0.0 |
| C[S@@](=O)C(=O)CC(=O)c1ccc(Cl)cc1 | 102.7 |
| CS(=O)(=O)C(=C=O)Cc1ccc(Cl)cc1 | 115.8 |

C13H15NO2 (±1.1 kJ/mol):

| isomer | relative enthalpy (kJ/mol) |
| --- | --- |
| O=C1N[C@@H](C2CCC2)[C@@H]1Oc1ccccc1 | 0.0 |
| O=C1N[C@@H](C2CCC2)[C@H]1Oc1ccccc1 | 0.3 |

C4H10N2OS (±0.8 kJ/mol):

| isomer | relative enthalpy (kJ/mol) |
| --- | --- |
| CS/C(CCN)=N/O | 0.0 |
| CS/C(CCN)=N\O | 10.7 |

C14H15N3O (±3 kJ/mol):

| isomer | relative enthalpy (kJ/mol) |
| --- | --- |
| CC(=O)Nc1cc(CN)nc(-c2ccccc2)c1 | 0.0 |
| CC(=O)c1cc(-c2ccccc2)nc(N(C)C)n1 | 45.1 |
| CC(=O)N[C@@H]1C[C@@H]1Nc1nccc2ccccc12 | 70.6 |
| CC(=O)c1cc(C)cc([C@@H](C)c2cnnnc2)c1 | 230.3 |
| C#C[C@@H]1CC[C@H]1/N=C/c1cccc(NC(C)=O)n1 | 274.9 |

C16H29NO3 (±1.3 kJ/mol):

| isomer | relative enthalpy (kJ/mol) |
| --- | --- |
| CC1(N[C@@H](CO)[C@]23CCCCC[C@H]2CC3)OCCCO1 | 0.0 |
| CC1(N[C@@H](CO)[C@@]23CCCCC[C@@H]2CC3)OCCCO1 | 4.9 |
| CC1(N[C@@H](CO)[C@@]23CCCCC[C@H]2CC3)OCCCO1 | 25.4 |
| CC1(N[C@@H](CO)[C@]23CCCCC[C@@H]2CC3)OCCCO1 | 30.9 |

C11H8FN3 (±1 kJ/mol):

| isomer | relative enthalpy (kJ/mol) |
| --- | --- |
| Fc1cc(/C=C/c2ccnnc2)ccn1 | 0.0 |
| Fc1cc(/C=C\c2ccnnc2)ccn1 | 12.1 |